Tautomeric equilibria, calculated (gas phase, 298.15 K, machine-learned potential, ±2 kJ/mol):

tautomer A: tautomer B | ΔH (A to B) (kJ/mol) | ΔG (A to B) (kJ/mol) | B at equilibrium (%)
Cc1nc(S)cc([N+](=O)[O-])n1: C=C1NC(=S)C=C([N+](=O)[O-])N1 | 65.2 | 67.6 | <1
Cc1nc(S)cc([N+](=O)[O-])n1: C=C1N=C(S)C=C([N+](=O)[O-])N1 | 93.9 | 95.9 | <1
Cc1nc(S)cc([N+](=O)[O-])n1: C=C1N=C([N+](=O)[O-])C=C(S)N1 | 107.7 | 108.1 | <1
N#Cc1cc(C(F)(F)F)nc(S)n1: N#Cc1cc(C(F)(F)F)nc(=S)[nH]1 | 43.3 | 42.5 | <1
N#Cc1cc(C(F)(F)F)nc(S)n1: N#Cc1cc(C(F)(F)F)[nH]c(=S)n1 | 43.9 | 43.3 | <1
N#Cc1nc(O)cc(Cl)n1: N#Cc1nc(=O)cc(Cl)[nH]1 | 52.6 | 50.0 | <1
N#Cc1nc(O)cc(Cl)n1: N#CC1=NC(=O)CC(Cl)=N1 | 99.8 | 96.2 | <1
N#Cc1nc(O)cc(Cl)n1: N#Cc1nc(Cl)cc(=O)[nH]1 | 10.5 | 9.6 | 2
N#Cc1nc(S)cc(-c2ccccc2)n1: N#Cc1nc(-c2ccccc2)cc(=S)[nH]1 | 14.6 | 15.5 | <1
N#Cc1nc(S)cc(-c2ccccc2)n1: N#Cc1nc(=S)cc(-c2ccccc2)[nH]1 | 56.3 | 55.8 | <1
N#Cc1nc(S)cc(-c2ccccc2)n1: N#CC1=NC(=S)CC(c2ccccc2)=N1 | 110.1 | 109.6 | <1
NC(=O)c1cc(C(=O)O)nc(C(F)(F)F)n1: N=C(O)c1cc(C(=O)O)nc(C(F)(F)F)n1 | 55.1 | 56.3 | <1
NC(=O)c1cc(C=O)nc(CO)n1: N=C(O)c1cc(C=O)nc(CO)n1 | 54.7 | 55.8 | <1
NC(=O)c1cc(C=O)nc(S)n1: N=C(O)c1cc(C=O)[nH]c(=S)n1 | 83.0 | 85.3 | <1
NC(=O)c1cc(C=O)nc(S)n1: NC(=O)c1cc(C=O)[nH]c(=S)n1 | 20.9 | 22.5 | <1
NC(=O)c1cc(C=O)nc(S)n1: N=C(O)c1cc(C=O)nc(S)n1 | 49.8 | 51.8 | <1
NC(=O)c1cc(C=O)nc(S)n1: NC(=O)c1cc(C=O)nc(=S)[nH]1 | 37.0 | 36.7 | <1
NC(=O)c1nc(O)cc(C(=O)O)n1: N=C(O)c1nc(=O)cc(C(=O)O)[nH]1 | 48.4 | 49.2 | <1
NC(=O)c1nc(O)cc(C(=O)O)n1: N=C(O)c1nc(C(=O)O)cc(=O)[nH]1 | 44.2 | 45.0 | <1
NC(=O)c1nc(O)cc(C(=O)O)n1: NC(=O)c1nc(C(=O)O)cc(=O)[nH]1 | -16.7 | -17.0 | >99
NC(=O)c1nc(O)cc(C(=O)O)n1: NC(=O)C1=NC(=O)CC(C(=O)O)=N1 | 101.4 | 98.3 | <1
NCc1nc(N)cc(Br)n1: N=c1cc(Br)[nH]c(CN)n1 | 69.0 | 69.7 | <1
NCc1nc(N)cc(Br)n1: N=c1cc(Br)nc(CN)[nH]1 | 45.0 | 46.8 | <1
NCc1nc(O)cc(Cc2ccccc2)n1: NCC1=NC(=O)CC(Cc2ccccc2)=N1 | 80.5 | 78.2 | <1
NCc1nc(O)cc(Cc2ccccc2)n1: NCC1=NC(=O)CC(=Cc2ccccc2)N1 | 52.4 | 51.9 | <1
NCc1nc(O)cc(Cc2ccccc2)n1: NCc1nc(Cc2ccccc2)cc(=O)[nH]1 | -14.5 | -13.7 | >99
NCc1nc(O)cc(Cc2ccccc2)n1: NCC1=NC(=Cc2ccccc2)CC(=O)N1 | 28.3 | 28.8 | <1
Nc1cc(F)nc(Br)n1: N=c1cc(F)[nH]c(Br)n1 | 98.2 | 96.6 | <1
Nc1cc(F)nc(Br)n1: N=c1cc(F)nc(Br)[nH]1 | 63.4 | 64.2 | <1
Nc1cc(O)nc(Br)n1: N=c1cc(O)nc(Br)[nH]1 | 66.8 | 67.2 | <1
Nc1cc(O)nc(Br)n1: Nc1cc(=O)nc(Br)[nH]1 | 60.1 | 57.9 | <1
Nc1cc(O)nc(Br)n1: NC1=NC(Br)=NC(=O)C1 | 68.9 | 65.5 | <1